# Computed electron affinities of radicals (gas phase, 298.15 K, ±1.9 kJ/mol)

| radical | anion | electron affinity (kJ/mol) |
| --- | --- | --- |
| C#CCC([O])CC=C | C#CCC([O-])CC=C | 230.9 |
| [C]#CCC(O)CC=C | [C-]#CCC(O)CC=C | 315.9 |